Calculated positions (Å) and forces (kcal/mol/Å, ±0.2), one bond to hydrogen stretched or pressed. Atoms in the order of the SMILES, hydrogens last

| molecule | bond | relaxed length (Å) | length (Å) | force on H, away from its neighbour (kcal/mol/Å) | energy above the relaxed shape (kcal/mol) |
| --- | --- | --- | --- | --- | --- |
| C[Si](C)(C)/C(=C/c1ccncc1)C1CC1 | C1–H16 | 1.091 | 1.199 | -60.8 | 3.7 |

## C[Si](C)(C)/C(=C/c1ccncc1)C1CC1

34
positions, forces
C 3.258 -0.424 0.218 -4.6 6.4 54.1
Si 1.755 -1.282 -0.486 -1.0 -0.2 1.8
C 1.594 -2.994 0.246 0.6 0.0 -0.5
C 1.961 -1.432 -2.339 0.0 0.2 0.0
C 0.202 -0.324 -0.038 0.0 0.5 0.1
C 0.314 0.879 0.561 0.2 0.1 0.0
C -0.752 1.748 1.087 0.1 0.1 -0.4
C -1.894 1.267 1.727 0.2 0.5 0.1
C -2.829 2.169 2.217 0.0 0.3 -0.2
N -2.716 3.497 2.113 -0.2 -0.5 0.1
C -1.615 3.954 1.511 0.4 0.2 -0.2
C -0.616 3.135 1.002 -0.5 -0.2 0.3
C -1.108 -0.978 -0.343 -0.1 -1.2 0.3
C -2.256 -0.231 -0.958 -0.4 -0.9 0.2
C -1.495 -1.230 -1.783 0.3 0.4 0.2
H 3.171 -0.277 1.405 4.8 -7.3 -60.2
H 4.150 -1.022 0.021 0.2 0.2 2.2
H 3.416 0.555 -0.236 0.0 0.5 2.3
H 0.719 -3.509 -0.153 -0.2 0.0 -0.1
H 2.471 -3.600 0.010 -0.2 0.0 0.1
H 1.496 -2.954 1.331 0.0 0.1 0.3
H 1.936 -0.454 -2.823 0.1 -0.1 0.0
H 2.922 -1.894 -2.570 0.0 -0.1 -0.1
H 1.180 -2.050 -2.783 0.3 0.2 0.3
H 1.310 1.298 0.679 -0.2 -0.3 0.1
H -2.048 0.207 1.857 0.0 -0.3 0.0
H -3.716 1.807 2.721 0.0 0.1 0.0
H -1.527 5.031 1.435 0.0 -0.2 0.1
H 0.256 3.572 0.535 0.0 0.0 0.0
H -1.380 -1.781 0.335 0.2 0.7 -0.5
H -2.100 0.813 -1.180 0.0 0.7 -0.3
H -3.258 -0.483 -0.642 0.3 0.0 0.0
H -0.839 -0.834 -2.544 -0.1 0.0 -0.1
H -1.969 -2.168 -2.028 -0.1 -0.1 0.0